**Calculated bonds broken and formed (isolated molecules, 298.15 K, bond dissociation enthalpies in kcal/mol, ±0.5 kcal/mol)**

CCC(Cl)CC + Cl → CCl + CCC(C)Cl: ΔH 7.5 kcal/mol
  broken: C-C in CCC(Cl)CC 89.7, Cl-H in Cl 103.0
  formed: C-Cl in CCl 83.6, C-H in CCC(C)Cl 101.6

Nc1ccc(C(CF)C(=O)O)cc1 + Cl → Nc1ccc(C(CF)C(=O)O)c(Cl)c1 + [H][H]: ΔH 15.1 kcal/mol
  broken: C-H in Nc1ccc(C(CF)C(=O)O)cc1 112.8, Cl-H in Cl 103.0
  formed: C-Cl in Nc1ccc(C(CF)C(=O)O)c(Cl)c1 96.6, H-H in [H][H] 104.1

C=CC(OCC=CCl)C(C)=O + O → C=CC(OCC=CO)C(C)=O + Cl: ΔH -1.8 kcal/mol
  broken: C-Cl in C=CC(OCC=CCl)C(C)=O 95.6, O-H in O 118.6
  formed: C-O in C=CC(OCC=CO)C(C)=O 113.0, Cl-H in Cl 103.0